**Reaction thermochemistry (calculated, isolated molecules, 298.15 K, ±0.6 kcal/mol)**

reaction,reaction enthalpy (kcal/mol)
NCc1cnc(N)nc1 + ClCl = NCc1cnc(N)nc1Cl + Cl,-32.3
NCc1cnc(N)nc1 + C = CN + Cc1cnc(N)nc1,4.1
NCc1cnc(N)nc1 + O[N+](=O)[O-] = NCc1cnc(N)nc1[N+](=O)[O-] + O,-27.8
NCc1cnc(N)nc1 + ClCl = Nc1ncc(C(N)Cl)cn1 + Cl,-34.0
Cc1coc(C(N)=O)n1 + O[N+](=O)[O-] = Cc1nc(C(N)=O)oc1[N+](=O)[O-] + O,-22.0
Cc1coc(C(N)=O)n1 + C = Cc1coc(C)n1 + NC=O,4.8
Cc1coc(C(N)=O)n1 + O = Cc1coc(C(=O)O)n1 + N,4.8
Cc1coc(C(N)=O)n1 + ClCl = Cc1nc(C(N)=O)oc1Cl + Cl,-25.6
Cc1coc(C(N)=O)n1 + ClCl = NC(=O)c1nc(CCl)co1 + Cl,-25.1
CC(C)c1ccc(O)o1 + O[N+](=O)[O-] = CC(C)c1oc(O)cc1[N+](=O)[O-] + O,-28.5
CC(C)c1ccc(O)o1 + ClCl = CC(CCl)c1ccc(O)o1 + Cl,-29.0
CC(C)c1ccc(O)o1 + O[N+](=O)[O-] = CC(C)c1cc([N+](=O)[O-])c(O)o1 + O,-36.0
CC(C)c1ccc(O)o1 + C = CCC + Cc1ccc(O)o1,3.7
CC(C)c1ccc(O)o1 + ClCl = CC(C)(Cl)c1ccc(O)o1 + Cl,-30.7
CC(C)c1ccc(O)o1 + ClCl = CC(C)c1oc(O)cc1Cl + Cl,-27.3
CC(C)c1ccc(O)o1 + ClCl = CC(C)c1cc(Cl)c(O)o1 + Cl,-26.5